Bond dissociation enthalpy by substituent (computed, isolated molecules, 298.15 K, ±0.5 kcal/mol)

substituent: molecule; product; bond dissociation enthalpy (kcal/mol)
- acetyl: CC(=O)N1CCOC(C(=O)O)C1; CC(=O)N1CCO[C](C(=O)O)C1 + [H]; 88.5
- vinyl: C=CN1CCOC(C(=O)O)C1; C=CN1CCO[C](C(=O)O)C1 + [H]; 88.5
- carbamoyl: NC(=O)N1CCOC(C(=O)O)C1; NC(=O)N1CCO[C](C(=O)O)C1 + [H]; 88.6
- methoxycarbonyl: COC(=O)N1CCOC(C(=O)O)C1; COC(=O)N1CCO[C](C(=O)O)C1 + [H]; 88.7
- nitro: O=C(O)C1CN([N+](=O)[O-])CCO1; O=C(O)[C]1CN([N+](=O)[O-])CCO1 + [H]; 88.8
- carboxy: O=C(O)C1CN(C(=O)O)CCO1; O=C(O)[C]1CN(C(=O)O)CCO1 + [H]; 88.8
- ethynyl: C#CN1CCOC(C(=O)O)C1; C#CN1CCO[C](C(=O)O)C1 + [H]; 88.9
- cyano: N#CN1CCOC(C(=O)O)C1; N#CN1CCO[C](C(=O)O)C1 + [H]; 88.9

- aminomethyl: COc1ccc(CN)s1; COc1[c]cc(CN)s1 + [H]; 115.9
- acetoxy: COc1ccc(OC(C)=O)s1; COc1[c]cc(OC(C)=O)s1 + [H]; 116.0
- acetamido: COc1ccc(NC(C)=O)s1; COc1[c]cc(NC(C)=O)s1 + [H]; 116.2
- vinyl: C=Cc1ccc(OC)s1; C=Cc1c[c]c(OC)s1 + [H]; 116.3
- formyl: COc1ccc(C=O)s1; COc1[c]cc(C=O)s1 + [H]; 116.3
- methoxycarbonyl: COC(=O)c1ccc(OC)s1; COC(=O)c1c[c]c(OC)s1 + [H]; 116.4
- methylsulfonyl: COc1ccc(S(C)(=O)=O)s1; COc1[c]cc(S(C)(=O)=O)s1 + [H]; 116.5
- trifluoromethyl: COc1ccc(C(F)(F)F)s1; COc1[c]cc(C(F)(F)F)s1 + [H]; 116.9

- propynyl: C=C(C)C(=N)CC#CC; C=C(C)[C]=N + [CH2]C#CC; 77.5
- methoxy: C=C(C)C(=N)COC; C=C(C)[C]=N + [CH2]OC; 85.1
- carbamoyl: C=C(C)C(=N)CC(N)=O; C=C(C)[C]=N + [CH2]C(N)=O; 85.8
- acetoxy: C=C(C)C(=N)COC(C)=O; C=C(C)[C]=N + [CH2]OC(C)=O; 86.6
- hydroxy: C=C(C)C(=N)CO; C=C(C)[C]=N + [CH2]O; 87.0
- aminomethyl: C=C(C)C(=N)CCN; C=C(C)[C]=N + [CH2]CN; 88.4
- H: C=C(C)C(C)=N; C=C(C)[C]=N + [CH3]; 88.9